Conformers (calculated, isolated molecules, atoms numbered as in the SMILES, hydrogens last, ±0.4 kJ/mol)

**CNc1cc(C(=O)O)cc(N/C=C/c2cccnc2)c1C(C)=O**

conformer	shape	ΔE (kJ/mol)
1	C1-N2-C3-C4 3°; C4-C5-C6-O7 -180°; C5-C6-O8-H29 -180°; C9-C10-N11-C12 -21°; C10-N11-C12-C13 169°; hydrogen bond N2-H···O23 1.82 Å	0.00
2	C1-N2-C3-C4 2°; C4-C5-C6-O7 -1°; C5-C6-O8-H29 -180°; C9-C10-N11-C12 138°; C10-N11-C12-C13 -175°; hydrogen bond N2-H···O23 1.89 Å	0.36
3	C1-N2-C3-C4 3°; C4-C5-C6-O7 -1°; C5-C6-O8-H29 180°; C9-C10-N11-C12 -25°; C10-N11-C12-C13 175°; hydrogen bond N2-H···O23 1.84 Å	2.22
4	C1-N2-C3-C4 -10°; C4-C5-C6-O7 1°; C5-C6-O8-H29 -180°; C9-C10-N11-C12 -29°; C10-N11-C12-C13 -14°; hydrogen bond N11-H···O23 1.85 Å	6.70
5	C1-N2-C3-C4 115°; C4-C5-C6-O7 -178°; C5-C6-O8-H29 180°; C9-C10-N11-C12 12°; C10-N11-C12-C13 -176°; hydrogen bond N11-H···O23 1.85 Å	6.93

**FC(F)(F)N1CCO[C@H](Cc2ccccc2)C1**

conformer	shape	ΔE (kJ/mol)
1	F1-C2-N5-C6 65°; O8-C9-C10-C11 178°; C9-C10-C11-C12 103°; C2 on N5 equatorial; C10 on C9 equatorial	0.00
2	F1-C2-N5-C6 -64°; O8-C9-C10-C11 167°; C9-C10-C11-C12 -77°; C2 on N5 equatorial; C10 on C9 axial	5.82
3	F1-C2-N5-C6 173°; O8-C9-C10-C11 -69°; C9-C10-C11-C12 -106°; C2 on N5 axial; C10 on C9 equatorial	11.80
4	F1-C2-N5-C6 -67°; O8-C9-C10-C11 69°; C9-C10-C11-C12 -78°; C2 on N5 axial; C10 on C9 equatorial	11.82
5	F1-C2-N5-C6 177°; O8-C9-C10-C11 64°; C9-C10-C11-C12 -75°; C2 on N5 equatorial; C10 on C9 axial	13.58

**NS(=O)(=O)c1ccoc1CCc1nnc(/C=N\O)[nH]1**

conformer	shape	ΔE (kJ/mol)
1	H20-N1-S2-O3 169°; N1-S2-C5-C6 92°; O8-C9-C10-C11 -55°; C9-C10-C11-C12 -64°; C10-C11-C12-N13 -17°; hydrogen bond N1-H···N13 2.05 Å; hydrogen bond N19-H···O18 2.11 Å	0.00
2	H20-N1-S2-O3 43°; N1-S2-C5-C6 -71°; O8-C9-C10-C11 116°; C9-C10-C11-C12 -40°; C10-C11-C12-N13 105°; hydrogen bond N1-H···N13 2.08 Å; hydrogen bond N19-H···O18 2.10 Å	7.16
3	H20-N1-S2-O3 157°; N1-S2-C5-C6 139°; O8-C9-C10-C11 118°; C9-C10-C11-C12 -50°; C10-C11-C12-N13 -83°; hydrogen bond N19-H···O3 2.08 Å	11.48
4	H20-N1-S2-O3 18°; N1-S2-C5-C6 -36°; O8-C9-C10-C11 -116°; C9-C10-C11-C12 48°; C10-C11-C12-N13 84°; hydrogen bond O18-H···N14 1.78 Å; hydrogen bond N19-H···O3 1.98 Å	15.77
5	H20-N1-S2-O3 151°; N1-S2-C5-C6 -65°; O8-C9-C10-C11 -100°; C9-C10-C11-C12 -153°; C10-C11-C12-N13 -106°; hydrogen bond N19-H···O4 2.20 Å	16.10

**CP(C)C[C@H](CF)C(=O)O**

conformer	shape	ΔE (kJ/mol)
1	C1-P2-C4-C5 179°; P2-C4-C5-C6 -177°; C4-C5-C6-F7 178°; C4-C5-C8-O9 60°; C5-C8-O10-H22 179°	0.00
2	C1-P2-C4-C5 -80°; P2-C4-C5-C6 -70°; C4-C5-C6-F7 -65°; C4-C5-C8-O9 0°; C5-C8-O10-H22 -179°	0.61
3	C1-P2-C4-C5 -176°; P2-C4-C5-C6 60°; C4-C5-C6-F7 60°; C4-C5-C8-O9 113°; C5-C8-O10-H22 179°	1.81
4	C1-P2-C4-C5 166°; P2-C4-C5-C6 171°; C4-C5-C6-F7 178°; C4-C5-C8-O9 -111°; C5-C8-O10-H22 -178°	2.51
5	C1-P2-C4-C5 -178°; P2-C4-C5-C6 -70°; C4-C5-C6-F7 -179°; C4-C5-C8-O9 -103°; C5-C8-O10-H22 -179°	2.86

**CN[C@H]1C[C@H](C)[C@@]1(C)F**

conformer	shape	ΔE (kJ/mol)
1	C1-N2-C3-C4 88°	0.00
2	C1-N2-C3-C4 -177°	1.06
3	C1-N2-C3-C4 -179°	3.43
4	C1-N2-C3-C4 180°	14.34
5	C1-N2-C3-C4 -41°	16.31

**CN[C@H]1C[C@@H](C)[C@@]1(C)F**

conformer	shape	ΔE (kJ/mol)
1	C1-N2-C3-C4 -177°	0.00
2	C1-N2-C3-C4 178°	8.72
3	C1-N2-C3-C4 -30°	12.00
4	C1-N2-C3-C4 -180°	12.61
5	C1-N2-C3-C4 -59°	14.13